# Bonds broken and formed, computed (isolated molecules, 298.15 K, bond dissociation enthalpies in kcal/mol, ±0.5 kcal/mol)

COc1ccc(C=O)cc1 + OO → O + COc1ccc(C(=O)O)cc1; broken H-C in COc1ccc(C=O)cc1 90.7, O-O in OO 50.1; formed H-O in O 118.6, C-O in COc1ccc(C(=O)O)cc1 109.3; ΔH 140.8 - 227.9 = -87.1 kcal/mol

C=CCN(C)C(=O)CNC(C)=O + O → C=C(O)CN(C)C(=O)CNC(C)=O + [H][H]; broken C-H in C=CCN(C)C(=O)CNC(C)=O 109.5, O-H in O 118.6; formed C-O in C=C(O)CN(C)C(=O)CNC(C)=O 113.6, H-H in [H][H] 104.1; ΔH 228.1 - 217.7 = 10.4 kcal/mol

CCc1cc(CO)on1 + C → CCCc1cc(CO)on1 + [H][H]; broken C-H in CCc1cc(CO)on1 101.9, C-H in C 104.7; formed C-C in CCCc1cc(CO)on1 90.3, H-H in [H][H] 104.1; ΔH 206.6 - 194.4 = 12.2 kcal/mol

Nc1nccc(C2CC2)n1 + ClCl → Nc1nccc(Cl)n1 + ClC1CC1; broken C-C in Nc1nccc(C2CC2)n1 111.0, Cl-Cl in ClCl 57.8; formed C-Cl in Nc1nccc(Cl)n1 92.5, C-Cl in ClC1CC1 91.7; ΔH 168.8 - 184.2 = -15.4 kcal/mol

C=CCNC(=O)OC[N+](=O)[O-] + C → CNC(=O)OC[N+](=O)[O-] + C=CC; broken N-C in C=CCNC(=O)OC[N+](=O)[O-] 84.2, C-H in C 104.7; formed N-C in CNC(=O)OC[N+](=O)[O-] 97.5, C-H in C=CC 87.4; ΔH 188.9 - 184.9 = 4.0 kcal/mol

C#CBCC(C)=O + CCl → C + C#CBC(Cl)C(C)=O; broken H-C in C#CBCC(C)=O 91.0, C-Cl in CCl 83.6; formed H-C in C 104.7, C-Cl in C#CBC(Cl)C(C)=O 71.6; ΔH 174.6 - 176.3 = -1.7 kcal/mol